Computed enthalpies of isomers of C10H6F6O2 (isolated molecules, 298.15 K, ±3 kJ/mol)

| isomer | relative enthalpy (kJ/mol) |
| --- | --- |
| O=C(OCC(F)(F)F)c1cccc(C(F)(F)F)c1 | 0 |
| COC(=O)c1cc(C(F)(F)F)ccc1C(F)(F)F | 25 |